Computed isomers (gas phase, 298.15 K)

C15H18O (±1.1 kJ/mol)

isomer	enthalpy above the lowest of these (kJ/mol)
C=C[C@H]1CCC(=O)[C@H](Cc2ccccc2)C1	3
C=C[C@H]1CCC(=O)[C@@H](Cc2ccccc2)C1	0

C11H11ClO (±2 kJ/mol)

isomer	enthalpy above the lowest of these (kJ/mol)
CC#C[C@H](Cl)COc1ccccc1	166
CC#CC[C@H](Cl)Oc1ccccc1	143
CC(=O)c1cccc(/C=C/CCl)c1	0

C14H24N6OS (±1.3 kJ/mol)

isomer	enthalpy above the lowest of these (kJ/mol)
c1nc(CN[C@H]2CC[C@H]2O[C@H]2CCS[C@H]3NCNC[C@H]23)n[nH]1	16
c1nc(CN[C@H]2CC[C@H]2O[C@@H]2CCS[C@H]3NCNC[C@@H]23)n[nH]1	13
c1nc(CN[C@H]2CC[C@@H]2O[C@H]2CCS[C@H]3NCNC[C@H]23)n[nH]1	6
c1nc(CN[C@H]2CC[C@H]2O[C@H]2CCS[C@@H]3NCNC[C@H]32)n[nH]1	0

C13H18O (±3 kJ/mol)

isomer	enthalpy above the lowest of these (kJ/mol)
c1occ2c1CC[C@H](CC1CCC1)C2	37
CC(C)(C)[C@H](c1ccccc1)[C@H]1CO1	15
CC(C)(C)Cc1cccc([C@H]2CO2)c1	0

C8H14FN (±0.8 kJ/mol)

isomer	enthalpy above the lowest of these (kJ/mol)
C=C[C@H](CF)C[C@@H](N)C=C	1
C=C[C@H](CF)C[C@H](N)C=C	0

C10H10N2O (±2 kJ/mol)

isomer	enthalpy above the lowest of these (kJ/mol)
C=C[C@H](N/C=C\C#N)c1ccco1	174
c1coc(-c2cc(C3CC3)[nH]n2)c1	155
CC/C(=N\O)c1ccc(C#N)cc1	124
C=C[C@H](OC#N)c1ccc(N)cc1	118
C#CCC(=O)NCc1ccncc1	117
CCc1cc(-c2ccncc2)no1	101
C#CCNC(=O)c1cccc(N)c1	95
NC(=O)C=C=CCc1ccncc1	83
C[C@H](c1ccccc1)c1ncon1	71
CN(c1ccccc1)c1cocn1	57
CC(C)c1cc(C#N)nc(C=O)c1	17
CC(=O)c1cccc(C#N)c1CN	0